## Geometry (calculated, gas phase, Å, at the energy minimum)

### C=CCc1ccno1, C6H7NO

15
C=CCc1ccno1 C6H7NO
C 2.60 0.34 0.28
C 1.57 0.19 -0.55
C 0.32 1.02 -0.48
C -0.87 0.20 -0.13
C -1.03 -1.02 0.43
C -2.44 -1.18 0.48
N -3.07 -0.15 0.00
O -2.07 0.74 -0.40
H 3.48 -0.28 0.19
H 2.59 1.08 1.06
H 1.60 -0.56 -1.32
H 0.13 1.51 -1.44
H 0.44 1.82 0.27
H -0.26 -1.70 0.75
H -3.01 -2.01 0.86

Rotational constants (GHz): 6.460, 1.225, 1.070

### COC(=O)n1cnc(S(=O)(=O)[C@@H]2CCCCCN(CN)C2)n1, C12H21N5O4S

43
COC(=O)n1cnc(S(=O)(=O)[C@@H]2CCCCCN(CN)C2)n1 C12H21N5O4S
C 2.82 -3.00 -2.31
O 2.64 -1.91 -1.38
C 3.71 -1.58 -0.70
O 4.81 -2.05 -0.78
N 3.41 -0.56 0.22
C 4.23 -0.08 1.19
N 3.60 0.80 1.93
C 2.36 0.82 1.36
S 1.07 1.87 1.98
O 0.78 1.45 3.32
O 1.48 3.22 1.72
C -0.31 1.46 0.92
C -1.38 2.55 1.13
C -2.20 2.89 -0.12
C -2.76 1.70 -0.90
C -3.43 0.63 -0.02
C -2.72 -0.72 -0.11
N -1.27 -0.63 -0.03
C -0.63 -1.90 -0.32
N -0.58 -2.25 -1.73
C -0.79 0.01 1.19
N 2.19 0.03 0.33
H 1.82 -3.24 -2.64
H 3.28 -3.84 -1.80
H 3.45 -2.68 -3.13
H 5.25 -0.41 1.30
H 0.10 1.52 -0.09
H -2.03 2.23 1.95
H -0.90 3.47 1.46
H -3.01 3.54 0.20
H -1.58 3.48 -0.79
H -1.96 1.23 -1.47
H -3.48 2.09 -1.63
H -4.47 0.48 -0.30
H -3.45 0.96 1.02
H -3.12 -1.40 0.67
H -2.96 -1.17 -1.08
H -1.12 -2.73 0.20
H 0.40 -1.83 0.03
H -0.24 -1.44 -2.25
H -1.51 -2.45 -2.09
H 0.04 -0.57 1.58
H -1.55 0.03 1.97

Rotational constants (GHz): 0.343, 0.218, 0.148

### COC(=O)c1ccccc1C(=O)[C@@H]1CCCSC[C@@H](C(=O)OC)C1, C18H22O5S

46
COC(=O)c1ccccc1C(=O)[C@@H]1CCCSC[C@@H](C(=O)OC)C1 C18H22O5S
C -2.55 2.75 2.99
O -1.46 3.03 2.11
C -0.52 2.07 2.08
O -0.59 1.05 2.72
C 0.62 2.41 1.18
C 0.79 3.72 0.71
C 1.90 4.04 -0.05
C 2.85 3.07 -0.34
C 2.68 1.77 0.12
C 1.56 1.42 0.87
C 1.44 -0.03 1.26
O 2.31 -0.54 1.93
C 0.32 -0.82 0.61
C -0.01 -2.11 1.36
C -1.34 -2.05 2.11
C -2.52 -1.56 1.28
S -2.77 -2.37 -0.33
C -1.76 -1.40 -1.49
C -0.31 -1.86 -1.66
C 0.11 -1.77 -3.12
O -0.46 -1.14 -3.97
O 1.23 -2.47 -3.34
C 1.72 -2.40 -4.69
C 0.73 -1.06 -0.85
H -3.21 3.61 2.92
H -3.06 1.84 2.68
H -2.19 2.62 4.01
H 0.06 4.47 0.97
H 2.03 5.06 -0.41
H 3.72 3.33 -0.93
H 3.42 1.01 -0.10
H -0.55 -0.16 0.59
H -0.05 -2.94 0.66
H 0.80 -2.33 2.05
H -1.25 -1.38 2.97
H -1.56 -3.05 2.49
H -2.47 -0.49 1.10
H -3.45 -1.75 1.82
H -2.27 -1.52 -2.44
H -1.82 -0.35 -1.23
H -0.23 -2.91 -1.38
H 0.97 -2.79 -5.37
H 2.61 -3.01 -4.70
H 1.94 -1.37 -4.95
H 1.68 -1.59 -0.89
H 0.88 -0.09 -1.34

Rotational constants (GHz): 0.266, 0.173, 0.132

### COC(=O)c1ccccc1C(=O)[C@@H]1CCCSC[C@H](C(=O)OC)C1, C18H22O5S

46
COC(=O)c1ccccc1C(=O)[C@@H]1CCCSC[C@H](C(=O)OC)C1 C18H22O5S
C -2.82 -0.18 1.83
O -2.38 0.60 0.71
C -2.04 1.86 1.01
O -2.14 2.33 2.12
C -1.59 2.62 -0.19
C -1.82 3.99 -0.19
C -1.51 4.75 -1.31
C -0.98 4.14 -2.44
C -0.74 2.77 -2.44
C -1.03 2.00 -1.31
C -0.63 0.55 -1.36
O -0.96 -0.14 -2.30
C 0.37 0.07 -0.33
C 1.76 0.57 -0.76
C 2.29 0.12 -2.12
C 2.59 -1.37 -2.29
S 3.56 -2.10 -0.94
C 2.30 -2.94 0.06
C 1.32 -2.05 0.81
C 0.64 -2.86 1.89
O 0.64 -4.07 1.98
O 0.00 -2.06 2.76
C -0.69 -2.76 3.81
C 0.23 -1.43 -0.10
H -2.01 -0.31 2.54
H -3.12 -1.14 1.42
H -3.66 0.31 2.32
H -2.25 4.44 0.69
H -1.69 5.82 -1.30
H -0.75 4.72 -3.32
H -0.32 2.28 -3.31
H 0.17 0.58 0.62
H 2.49 0.28 -0.00
H 1.74 1.66 -0.75
H 1.59 0.41 -2.92
H 3.21 0.68 -2.31
H 3.19 -1.51 -3.19
H 1.69 -1.96 -2.41
H 2.88 -3.52 0.77
H 1.76 -3.64 -0.57
H 1.86 -1.25 1.32
H -1.15 -1.99 4.42
H -1.45 -3.42 3.38
H 0.00 -3.35 4.40
H -0.76 -1.58 0.34
H 0.21 -1.95 -1.05

Rotational constants (GHz): 0.304, 0.172, 0.120